# Calculated geometry and vibrations (isolated molecules, Å, at the energy minimum)

## C[C@@H]1CCCc2c1ccc(C(C)(C)C)c2F, C15H21F

Vibrational wavenumbers, cm⁻¹: 57, 58, 91, 122, 168, 189, 214, 234, 252, 257, 264, 281, 295, 317, 332, 346, 369, 382, 409, 439, 456, 488, 512, 549, 576, 598, 649, 658, 703, 771, 820, 835, 852, 866, 885, 919, 931, 948, 957, 965, 966, 999, 1010, 1050, 1055, 1060, 1092, 1130, 1135, 1164, 1198, 1206, 1230, 1235, 1246, 1248, 1264, 1296, 1311, 1330, 1349, 1362, 1373, 1382, 1397, 1399, 1400, 1411, 1429, 1460, 1482, 1487, 1489, 1498, 1498, 1502, 1504, 1512, 1513, 1516, 1529, 1535, 1613, 1664, 3021, 3024, 3030, 3032, 3034, 3036, 3036, 3044, 3077, 3086, 3093, 3101, 3102, 3110, 3111, 3112, 3118, 3142, 3144, 3168, 3216
Zero-point energy: 857.6 kJ/mol
Entropy at 298.15 K (vibrations below 60 cm^-1 counted as 60): 510.5 J/(mol K)
Rotational constants (GHz): 1.104, 0.335, 0.283

37
C15H21F
H 1.29 2.44 -3.03
C 1.33 -0.97 -0.74
H 1.36 0.29 -2.45
H -0.15 3.23 -3.66
C -0.14 3.54 -1.00
H 1.12 -3.30 3.26
C -0.48 2.26 -1.78
H -0.65 3.58 -0.04
H 0.93 3.62 -0.84
H 1.04 -4.61 1.18
H -0.00 1.47 -3.75
C 0.21 2.34 -3.14
F -1.42 1.58 0.84
H -1.81 -0.29 2.38
H -1.19 -2.63 2.48
H -0.46 4.41 -1.58
H -0.42 -3.72 0.72
H -2.24 1.29 -2.60
C -1.99 2.18 -2.03
C 0.92 -2.35 2.77
C -0.02 1.04 -0.99
H 0.94 -3.80 -0.39
H -0.78 -1.94 4.04
C -0.52 -1.92 2.98
H 2.35 -2.52 1.18
C 0.93 0.13 -1.48
H -2.55 2.16 -1.10
C 0.67 -3.72 0.66
C -0.51 0.75 0.28
H -0.30 0.21 3.09
C -0.75 -0.52 2.42
H 2.07 -1.64 -1.16
H 1.58 -1.61 3.24
C 1.26 -2.46 1.28
C -0.14 -0.35 1.05
H -2.31 3.05 -2.60
C 0.81 -1.23 0.52

## CCCN(C)/C=C/C(F)F, C7H13F2N

Vibrational wavenumbers, cm⁻¹: 42, 52, 84, 109, 134, 175, 223, 249, 272, 307, 342, 387, 447, 480, 506, 581, 638, 773, 791, 853, 891, 918, 972, 1039, 1051, 1076, 1107, 1118, 1147, 1152, 1180, 1246, 1264, 1305, 1324, 1353, 1361, 1379, 1394, 1425, 1431, 1453, 1474, 1489, 1496, 1497, 1509, 1514, 1531, 1712, 2995, 3031, 3036, 3038, 3071, 3081, 3087, 3088, 3111, 3123, 3131, 3158, 3210
Zero-point energy: 516.9 kJ/mol
Entropy at 298.15 K (vibrations below 60 cm^-1 counted as 60): 445.2 J/(mol K)
Rotational constants (GHz): 2.326, 0.580, 0.519

23
C7H13F2N
H 0.64 -1.60 -0.11
H 1.87 1.83 0.44
C -1.84 0.29 1.41
H 0.63 2.13 1.66
H 1.53 -2.20 -2.12
H -2.52 -0.05 2.20
C 0.83 1.66 0.70
F 3.22 -1.26 -2.60
H -2.33 -1.30 0.02
C 1.53 -0.18 -1.38
H -0.42 -1.29 1.77
N 0.58 0.24 0.81
C -2.33 -0.21 0.06
C -0.44 -0.19 1.75
H -1.70 0.15 -0.75
C 0.91 -0.56 -0.25
H 0.20 2.13 -0.06
H -0.16 0.16 2.74
C 1.87 -1.20 -2.39
H -1.86 1.38 1.43
H 1.81 0.84 -1.60
F 1.34 -0.89 -3.61
H -3.35 0.13 -0.14

## CCCN(C)/C=C\C(F)F, C7H13F2N

Vibrational wavenumbers, cm⁻¹: 34, 51, 75, 86, 144, 181, 246, 256, 281, 320, 343, 395, 467, 487, 534, 604, 712, 719, 793, 834, 885, 912, 969, 1025, 1035, 1068, 1106, 1119, 1122, 1150, 1158, 1245, 1279, 1294, 1318, 1372, 1382, 1388, 1395, 1425, 1441, 1465, 1488, 1496, 1503, 1509, 1512, 1513, 1538, 1702, 3000, 3028, 3036, 3038, 3071, 3087, 3090, 3112, 3122, 3128, 3134, 3169, 3210
Zero-point energy: 518.0 kJ/mol
Entropy at 298.15 K (vibrations below 60 cm^-1 counted as 60): 443.9 J/(mol K)
Rotational constants (GHz): 2.476, 0.625, 0.571

23
C7H13F2N
C -0.31 1.19 2.67
H -0.28 1.90 -0.74
H -0.30 0.11 2.72
H 1.66 -0.10 1.68
H -1.02 2.70 1.29
H 2.13 -1.21 0.39
F -1.32 1.63 3.46
H 0.61 0.65 -2.20
C 1.30 -0.65 0.82
H -1.84 -0.22 -2.29
C 0.86 -0.19 -1.56
H 0.11 -1.67 -2.90
H 0.54 -1.37 1.15
C -1.53 -1.04 -1.65
H 0.23 -2.22 -1.25
N 0.80 0.27 -0.18
C -0.06 -1.37 -1.86
C -0.47 1.77 1.31
F 0.85 1.62 3.27
H -2.16 -1.90 -1.87
H 1.90 -0.47 -1.78
C -0.00 1.32 0.13
H -1.71 -0.74 -0.61